Reaction enthalpies from bond strengths (computed, gas phase, 298.15 K, bond dissociation enthalpies in kcal/mol, ±0.4 kcal/mol):

NCC(Cl)CS + O → OCS + NCCCl; broken C-C in NCC(Cl)CS 83.4, O-H in O 118.6; formed C-O in OCS 89.1, C-H in NCCCl 98.1; ΔH 202.0 - 187.2 = 14.8 kcal/mol